Bonds broken and formed, computed (isolated molecules, 298.15 K, bond dissociation enthalpies in kJ/mol, ±3 kJ/mol)

CC(C)(C)c1ccc2ccccc2c1 + bromine, BrBr -> Brc1ccc2ccccc2c1 + CC(C)(C)Br: ΔH -35 kJ/mol
  broken: C-C in CC(C)(C)c1ccc2ccccc2c1 414, Br-Br in bromine, BrBr 192
  formed: C-Br in Brc1ccc2ccccc2c1 344, C-Br in CC(C)(C)Br 297